Calculated electron affinities of radicals (gas phase, 298.15 K, ±0.018 eV):

{"radical": "C=CCC=C[S]", "anion": "C=CCC=C[S-]", "electron_affinity_ev": 2.265}
{"radical": "CC#CC=C[S]", "anion": "CC#CC=C[S-]", "electron_affinity_ev": 2.294}
{"radical": "C[Si](C)(C)C=C[S]", "anion": "C[Si](C)(C)C=C[S-]", "electron_affinity_ev": 2.476}